Calculated proton affinities (gas phase, 298.15 K, from a machine-learned potential, ±2 kJ/mol)

**CCCN=CCc1ccccc1**

ion formed	atom	proton affinity (kJ/mol)
CCC[NH+]=CCc1ccccc1	N	970.0

**CC(=O)c1ncccc1C(=O)O**

ion formed	atom	proton affinity (kJ/mol)
CC(=O)c1[nH+]cccc1C(=O)O	N	911.3
CC(=[OH+])c1ncccc1C(=O)O	O	894.3